Enthalpies of isomers of C6H7NO (calculated, isolated molecules, 298.15 K, machine-learned potential, ±0.4 kcal/mol)

isomer: relative enthalpy (kcal/mol)
- C/C=C/C(=O)CC#N: 0.0
- C=CCC(=O)CC#N: 3.9
- CC#C/C=N/C(C)=O: 26.1
- C#CC/C=N/C(C)=O: 29.8
- N#CCC#CCCO: 31.0
- C=NC(=O)CC#CC: 32.5
- C#CCCC(=O)N=C: 34.7
- C#CC/N=C/CC=O: 46.0